# Calculated geometry (gas phase, Å, at the energy minimum)

## C=C[C@@H](S/C=C\[SiH3])c1ccc(N)cc1, C11H15NSSi

29
C=C[C@@H](S/C=C\[SiH3])c1ccc(N)cc1 C11H15NSSi
C 1.120 2.972 -1.054
C 0.328 2.157 -0.360
C 0.480 0.670 -0.353
S 1.007 0.078 1.306
C 2.529 0.916 1.494
C 3.542 0.423 2.226
Si 3.554 -1.262 3.013
C -0.799 -0.051 -0.690
C -0.874 -0.860 -1.820
C -2.049 -1.516 -2.158
C -3.187 -1.381 -1.363
N -4.353 -2.088 -1.661
C -3.115 -0.578 -0.222
C -1.938 0.077 0.106
H 1.927 2.583 -1.663
H 0.977 4.043 -1.040
H -0.474 2.558 0.249
H 1.254 0.377 -1.062
H 2.580 1.893 1.024
H 4.406 1.068 2.343
H 4.864 -1.464 3.663
H 3.349 -2.307 1.990
H 2.497 -1.396 4.036
H -0.001 -0.979 -2.449
H -2.083 -2.143 -3.039
H -5.194 -1.672 -1.297
H -4.456 -2.328 -2.632
H -3.985 -0.476 0.414
H -1.904 0.685 1.000

Rotational constants (GHz): 0.945, 0.253, 0.218

## C=C[C@@H](S/C=C/[Si](C)(C)C)C(C)=O, C10H18OSSi

31
C=C[C@@H](S/C=C/[Si](C)(C)C)C(C)=O C10H18OSSi
C -3.450 -1.664 2.123
C -2.665 -0.984 1.290
C -2.478 0.493 1.375
S -0.786 0.965 1.897
C 0.175 0.313 0.581
C 1.502 0.143 0.659
Si 2.518 -0.459 -0.780
C 1.384 -0.883 -2.200
C 3.481 -1.970 -0.252
C 3.714 0.881 -1.296
C -2.752 1.217 0.064
C -3.229 2.639 0.173
O -2.571 0.667 -1.000
H -3.997 -1.168 2.915
H -3.562 -2.735 2.038
H -2.129 -1.491 0.498
H -3.104 0.914 2.163
H -0.380 0.102 -0.327
H 1.988 0.377 1.605
H 0.679 -1.670 -1.932
H 0.810 -0.017 -2.534
H 1.969 -1.238 -3.050
H 4.118 -2.329 -1.063
H 4.124 -1.748 0.601
H 2.813 -2.782 0.037
H 3.182 1.774 -1.625
H 4.368 1.166 -0.471
H 4.346 0.542 -2.119
H -3.219 3.109 -0.805
H -4.247 2.640 0.566
H -2.603 3.196 0.869

Rotational constants (GHz): 0.962, 0.292, 0.276

## C=C[C@@H](S/C=C\[Si](C)(C)C)C(C)=O, C10H18OSSi

31
C=C[C@@H](S/C=C\[Si](C)(C)C)C(C)=O C10H18OSSi
C 3.778 -0.901 0.001
C 2.553 -1.377 -0.216
C 1.601 -1.696 0.885
S 0.185 -0.533 0.961
C -0.522 -0.760 -0.633
C -1.224 0.196 -1.260
Si -1.514 1.963 -0.713
C -2.351 2.010 0.957
C -2.631 2.742 -1.991
C 0.110 2.882 -0.643
C 1.005 -3.094 0.790
C 0.609 -3.739 2.090
O 0.851 -3.633 -0.283
H 4.143 -0.719 1.004
H 4.444 -0.676 -0.818
H 2.200 -1.560 -1.222
H 2.077 -1.564 1.858
H -0.394 -1.755 -1.046
H -1.666 -0.117 -2.204
H -3.293 1.461 0.937
H -1.724 1.572 1.735
H -2.569 3.041 1.244
H -2.168 2.724 -2.979
H -2.846 3.782 -1.742
H -3.582 2.211 -2.058
H 0.581 2.914 -1.626
H -0.046 3.910 -0.311
H 0.803 2.402 0.047
H 1.515 -4.042 2.618
H -0.005 -4.613 1.899
H 0.077 -3.030 2.721

Rotational constants (GHz): 1.070, 0.311, 0.286

## C=C[C@@H](S/C=C/[Si](C)(C)C)C1CCC1, C12H22SSi

36
C=C[C@@H](S/C=C/[Si](C)(C)C)C1CCC1 C12H22SSi
C -0.543 -2.666 -0.923
C -0.899 -1.544 -1.550
C -1.641 -0.428 -0.896
S -0.658 1.112 -0.897
C 0.733 0.619 0.041
C 1.665 1.462 0.509
Si 3.173 0.879 1.425
C 3.256 1.718 3.093
C 3.076 -0.974 1.649
C 4.705 1.317 0.448
C -2.939 -0.114 -1.615
C -3.932 0.876 -0.967
C -5.080 -0.033 -1.459
C -4.055 -1.182 -1.587
H -0.776 -2.819 0.123
H -0.017 -3.457 -1.437
H -0.652 -1.400 -2.596
H -1.861 -0.684 0.144
H 0.812 -0.453 0.189
H 1.525 2.525 0.317
H 2.390 1.464 3.705
H 3.281 2.804 2.985
H 4.154 1.418 3.636
H 2.204 -1.261 2.237
H 3.963 -1.336 2.172
H 3.023 -1.491 0.690
H 4.704 0.819 -0.522
H 5.608 1.019 0.982
H 4.763 2.392 0.270
H -2.726 0.182 -2.645
H -3.840 0.849 0.119
H -3.912 1.911 -1.299
H -5.930 -0.183 -0.798
H -5.440 0.283 -2.437
H -4.135 -1.859 -2.434
H -4.000 -1.768 -0.668

Rotational constants (GHz): 1.169, 0.204, 0.190

## C=C[C@@H](S/C=C\[Si](C)(C)C)C1CCC1, C12H22SSi

36
C=C[C@@H](S/C=C\[Si](C)(C)C)C1CCC1 C12H22SSi
C 3.364 0.792 1.892
C 2.720 1.574 1.026
C 1.232 1.661 0.879
S 0.736 1.096 -0.793
C 1.192 -0.594 -0.697
C 0.572 -1.577 -1.369
Si -0.964 -1.446 -2.428
C -2.404 -0.845 -1.400
C -1.325 -3.163 -3.070
C -0.685 -0.288 -3.868
C 0.428 0.965 1.954
C -1.105 1.149 1.950
C -1.054 1.215 3.493
C 0.449 1.550 3.387
H 4.444 0.776 1.924
H 2.839 0.156 2.590
H 3.289 2.192 0.341
H 0.942 2.716 0.853
H 2.070 -0.780 -0.086
H 1.031 -2.558 -1.263
H -2.202 0.145 -0.991
H -3.310 -0.786 -2.006
H -2.599 -1.523 -0.568
H -1.496 -3.862 -2.250
H -2.215 -3.166 -3.701
H -0.493 -3.543 -3.665
H -0.442 0.719 -3.527
H 0.135 -0.636 -4.497
H -1.581 -0.225 -4.487
H 0.670 -0.100 1.975
H -1.705 0.372 1.485
H -1.375 2.114 1.517
H -1.208 0.232 3.934
H -1.700 1.933 3.992
H 1.128 1.108 4.112
H 0.617 2.628 3.359

Rotational constants (GHz): 0.880, 0.294, 0.256

## C=C[C@@H](S/C=C/[Si](C)(C)C)c1ccc(N)cc1, C14H21NSSi

38
C=C[C@@H](S/C=C/[Si](C)(C)C)c1ccc(N)cc1 C14H21NSSi
C 2.076 1.815 0.648
C 0.749 1.792 0.762
C -0.167 1.379 -0.346
S -1.066 -0.162 0.087
C 0.264 -1.275 0.317
C 0.127 -2.609 0.376
Si 1.555 -3.750 0.709
C 1.703 -4.983 -0.688
C 1.253 -4.673 2.306
C 3.126 -2.747 0.840
C -1.210 2.417 -0.667
C -1.296 2.957 -1.947
C -2.247 3.919 -2.260
C -3.146 4.364 -1.292
N -4.066 5.374 -1.582
C -3.067 3.823 -0.006
C -2.114 2.864 0.298
H 2.563 1.534 -0.277
H 2.706 2.124 1.469
H 0.275 2.072 1.695
H 0.418 1.174 -1.243
H 1.229 -0.797 0.452
H -0.872 -3.019 0.235
H 0.781 -5.555 -0.802
H 1.903 -4.481 -1.635
H 2.513 -5.691 -0.503
H 2.066 -5.369 2.518
H 1.170 -3.983 3.146
H 0.328 -5.248 2.255
H 3.978 -3.406 1.019
H 3.081 -2.033 1.663
H 3.324 -2.193 -0.078
H -0.610 2.621 -2.714
H -2.291 4.330 -3.261
H -4.317 5.437 -2.554
H -4.882 5.372 -0.993
H -3.757 4.160 0.757
H -2.083 2.449 1.297

Rotational constants (GHz): 1.028, 0.130, 0.126